**Bond strengths of CS(=O)(=O)c1nnns1 (computed, isolated molecules, 298.15 K, machine-learned potential, ±0.5 kcal/mol)**

bond: radicals formed | bond dissociation enthalpy (kcal/mol)
C-S: methyl radical, [CH3] + O=[S](=O)c1nnns1 | 76.0
C-S: C[S](=O)=O + [c]1nnns1 | 77.9
C-H: [CH2]S(=O)(=O)c1nnns1 + hydrogen atom, [H] | 105.2